**Computed enthalpies of homolysis of O=C(O)n1ccnc1 (gas phase, 298.15 K, machine-learned potential, ±1.9 kJ/mol)**

bond: radicals formed | enthalpy of homolysis (kJ/mol)
C-N: O=[C]O + C1=CN=C[N]1 | 367.7
C-O: O=[C]n1ccnc1 + hydroxyl radical, [OH] | 464.5
O-H: [O]C(=O)n1ccnc1 + hydrogen atom, [H] | 468.6
C-H: O=C(O)n1[c]ncc1 + hydrogen atom, [H] | 492.6
C-H: O=C(O)n1c[c]nc1 + hydrogen atom, [H] | 494.7
C-H: O=C(O)n1[c]cnc1 + hydrogen atom, [H] | 509.4